## Heart of single atoms of Cl and Na, Na10Cl10, calculated

Start (Å):
Cl -0.08 2.80 0.02
Na 1.21 4.98 0.10
Cl 3.45 6.53 0.02
Na 6.05 6.20 -0.02
Cl 7.94 4.50 0.17
Na 8.73 2.05 0.12
Cl 7.82 -0.51 0.08
Na 6.24 -2.46 0.05
Cl 4.26 -4.21 0.06
Na 2.32 -6.03 0.01
Cl 0.58 -8.01 -0.08
Na -2.20 -6.06 -0.02
Cl -4.21 -4.37 0.02
Na -6.26 -2.44 -0.08
Cl -7.91 -0.55 0.04
Na -8.68 2.04 0.07
Cl -8.07 4.57 -0.12
Na -5.95 6.20 0.09
Cl -3.35 6.34 -0.06
Na -1.29 5.03 0.11

Relaxed: Na10Cl10
Energy released: 2.4 eV, ±2%

Relaxed positions (Å):
Cl -0.07 7.40 0.01
Na 2.41 7.10 0.02
Cl 4.85 6.55 0.02
Na 6.90 5.13 0.03
Cl 8.72 3.42 0.06
Na 9.11 0.95 0.09
Cl 8.88 -1.54 0.11
Na 7.13 -3.32 0.09
Cl 5.07 -4.74 0.07
Na 2.59 -5.06 0.05
Cl 0.09 -5.16 0.04
Na -2.40 -5.28 0.01
Cl -4.89 -5.10 -0.01
Na -6.96 -3.69 -0.02
Cl -8.72 -1.92 -0.03
Na -8.98 0.57 -0.02
Cl -8.67 3.05 -0.02
Na -6.94 4.85 0.01
Cl -4.96 6.38 0.02
Na -2.54 7.02 0.02

## Star of single atoms of Mg, Mg21

Start (Å):
Mg (0.01, 6.42, 0.03); Mg (-0.67, 4.76, -0.07); Mg (-1.10, 3.02, -0.08); Mg (-1.74, 1.09, 0.14); Mg (-2.32, -0.63, 0.10); Mg (-2.93, -2.39, -0.07); Mg (-3.49, -4.16, 0.06); Mg (-1.70, -3.64, -0.06); Mg (-0.25, -2.63, 0.04); Mg (1.37, -1.54, 0.02); Mg (2.90, -0.42, -0.06); Mg (4.36, 0.72, 0.03); Mg (5.93, 1.84, 0.07); Mg (2.85, 2.00, -0.03); Mg (0.94, 1.99, 0.08); Mg (-2.80, 2.08, -0.04); Mg (-4.64, 1.96, -0.01); Mg (-4.37, 0.72, 0.04); Mg (1.57, -3.75, 0.05); Mg (3.23, -4.74, 0.00); Mg (2.91, -2.33, 0.08)

Relaxed: Mg21
Energy released: 9930 kJ/mol, ±2%

Heated to 2200 K, 1.5 ps at each temperature: Mg7, Mg4, Mg2 and 8 Mg